Computed enthalpies of isomers (gas phase, 298.15 K, ±0.2 kcal/mol)

C7H14N2S:

isomer	enthalpy above the lowest of these (kcal/mol)
CC[C@]12NC[C@H]1CNCS2	0.0
CC[C@]12NC[C@@H]1CNCS2	13.6

C14H13N3O3:

isomer	enthalpy above the lowest of these (kcal/mol)
O=C(c1ccc2cncnc2c1)[C@H]1OCC[C@@H]1/C=N\O	0.0
O=C(c1ccc2cncnc2c1)[C@H]1OCC[C@@H]1/C=N/O	0.3
O=C(c1ccc2cncnc2c1)[C@H]1OCC[C@H]1/C=N/O	1.1
O=C(c1ccc2cncnc2c1)[C@H]1OCC[C@H]1/C=N\O	1.2

C10H9ClN2O2:

isomer	enthalpy above the lowest of these (kcal/mol)
Nc1ccc([C@H]2C(=O)NC(=O)[C@@H]2Cl)cc1	0.0
Nc1ccc([C@H]2C(=O)NC(=O)[C@H]2Cl)cc1	1.3